## Reaction energies, computed (isolated molecules, 298.15 K, machine-learned potential, ±0.03 eV)

| reaction | ΔH (eV) |
| --- | --- |
| CS(=O)N1C=CC=CC1 + ClCl → CS(=O)N1C=CC=CC1Cl + Cl | -1.565 |
| CS(=O)N1C=CC=CC1 + BrBr → CS(=O)N1C=CC(Br)C(Br)C1 | -1.206 |
| CS(=O)N1C=CC=CC1 + BrBr → CS(=O)N1CC=CC(Br)C1Br | -1.131 |
| CS(=O)N1C=CC=CC1 + [H][H] → CS(=O)N1CC=CCC1 | -1.009 |
| CS(=O)N1C=CC=CC1 + Br → CS(=O)N1C=CCC(Br)C1 | -0.627 |
| CS(=O)N1C=CC=CC1 + O → CS(=O)N1CC=CCC1O | -0.514 |
| CS(=O)N1C=CC=CC1 + Cl → CS(=O)N1CC=CCC1Cl | -0.429 |
| CS(=O)N1C=CC=CC1 + C=C → CS(=O)N1CC2C=CC1CC2 | -1.359 |
| C[Si](C)(C)N1C=CC=CC1 + Cl → C[Si](C)(C)N1C=CCC(Cl)C1 | -0.605 |
| C[Si](C)(C)N1C=CC=CC1 + Br → C[Si](C)(C)N1CC=CC(Br)C1 | -0.380 |
| C[Si](C)(C)N1C=CC=CC1 + ClCl → C[Si](C)(CCl)N1C=CC=CC1 + Cl | -1.102 |
| C[Si](C)(C)N1C=CC=CC1 + ClCl → C[Si](C)(C)N1C=CC=CC1Cl + Cl | -1.732 |
| C[Si](C)(C)N1C=CC=CC1 + BrBr → C[Si](C)(C)N1CC=CC(Br)C1Br | -1.214 |
| C[Si](C)(C)N1C=CC=CC1 + [H][H] → C[Si](C)(C)N1C=CCCC1 | -1.129 |
| C[Si](C)(C)N1C=CC=CC1 + C=C → C[Si](C)(C)N1CC2C=CC1CC2 | -1.130 |
| C[Si](C)(C)N1C=CC=CC1 + BrBr → C[Si](C)(C)N1C=CC(Br)C(Br)C1 | -1.338 |
| ClCN1C=CC=CC1 + [H][H] → ClCN1C=CCCC1 | -1.165 |
| ClCN1C=CC=CC1 + BrBr → ClCN1CC=CC(Br)C1Br | -1.104 |
| ClCN1C=CC=CC1 + Cl → ClCN1C=CCC(Cl)C1 | -0.579 |
| ClCN1C=CC=CC1 + O → OCN1C=CC=CC1 + Cl | 0.228 |
| ClCN1C=CC=CC1 + [H][H] → ClCN1CC=CCC1 | -1.013 |
| ClCN1C=CC=CC1 + Br → ClCN1C=CC(Br)CC1 | -0.723 |
| ClCN1C=CC=CC1 + ClCl → ClC(Cl)N1C=CC=CC1 + Cl | -1.096 |
| ClCN1C=CC=CC1 + BrBr → ClCN1C=CC(Br)C(Br)C1 | -1.225 |
| Clc1ccc(N2C=CC=CC2)cc1 + O → OC1CC=CCN1c1ccc(Cl)cc1 | -0.261 |
| Clc1ccc(N2C=CC=CC2)cc1 + Br → Clc1ccc(N2CC=CC(Br)C2)cc1 | -0.377 |
| Clc1ccc(N2C=CC=CC2)cc1 + ClCl → Clc1ccc(N2C=CC=CC2)cc1Cl + Cl | -1.190 |
| Clc1ccc(N2C=CC=CC2)cc1 + ClCl → Clc1ccc(N2C=CC=CC2Cl)cc1 + Cl | -1.631 |
| Clc1ccc(N2C=CC=CC2)cc1 + Br → Clc1ccc(N2C=CCC(Br)C2)cc1 | -0.622 |
| Clc1ccc(N2C=CC=CC2)cc1 + Cl → Clc1ccc(N2CC=CCC2Cl)cc1 | -0.456 |
| Clc1ccc(N2C=CC=CC2)cc1 + BrBr → Clc1ccc(N2C=CC(Br)C(Br)C2)cc1 | -1.225 |
| Clc1ccc(N2C=CC=CC2)cc1 + O → OC1C=CN(c2ccc(Cl)cc2)CC1 | -0.362 |